Relaxed molecules: computed positions (Å); atoms in no particular order

| atom | x (Å) | y (Å) | z (Å) |
| --- | --- | --- | --- |
| H1 | -0.48 | -2.21 | -0.70 |
| C2 | -0.07 | -0.17 | -0.29 |
| C3 | -0.06 | 2.11 | 0.63 |
| H4 | -0.21 | -1.26 | -2.15 |
| H5 | -1.35 | -0.88 | 1.29 |
| C6 | -0.81 | 1.26 | 1.38 |
| C7 | 1.52 | -1.86 | -1.15 |
| S8 | 0.65 | 1.33 | -0.73 |
| H9 | -1.33 | 1.57 | 2.28 |
| C10 | -0.82 | -0.05 | 0.85 |
| C11 | 0.12 | -1.41 | -1.12 |
| N12 | 2.62 | -2.20 | -1.19 |
| Cl13 | 0.22 | 3.77 | 0.90 |

Bonds of each atom but hydrogen, with their lengths:
C2: S8 1.72, C10 1.37, C11 1.50
C3: C6 1.36, S8 1.72, Cl13 1.70
C6: C3 1.36, H9 1.08, C10 1.41
C7: C11 1.47, N12 1.15
S8: C2 1.72, C3 1.72
C10: C2 1.37, H5 1.08, C6 1.41
C11: H1 1.08, C2 1.50, H4 1.09, C7 1.47
N12: C7 1.15
Cl13: C3 1.70

Triple bond: C7#N12
Aromatic bonds: C2:S8, C2:C10, C3:C6, C3:S8, C6:C10

SMILES: N#CCc1ccc(Cl)s1

Atoms in the order of the SMILES: N12, C7, C11, C2, C10, C6, C3, Cl13, S8


| atom | x (Å) | y (Å) | z (Å) |
| --- | --- | --- | --- |
| H1 | -2.75 | 0.00 | -1.51 |
| H2 | -1.39 | -0.79 | -2.35 |
| P3 | -0.40 | -2.20 | -0.30 |
| H4 | 1.40 | 3.17 | -1.77 |
| O5 | -1.55 | -1.10 | -0.30 |
| O6 | 0.87 | -1.38 | 0.30 |
| O7 | 2.44 | -0.65 | 2.10 |
| H8 | 0.93 | 3.32 | -0.08 |
| O9 | -0.83 | -3.14 | 0.85 |
| O10 | 0.61 | 0.80 | 1.49 |
| C11 | 0.55 | 3.21 | -1.10 |
| C12 | -1.69 | -0.24 | -1.45 |
| H13 | 2.70 | -1.36 | 2.70 |
| O14 | 0.09 | -1.44 | 2.70 |
| H15 | -0.05 | 4.08 | -1.34 |
| O16 | -0.10 | -2.78 | -1.58 |
| P17 | 0.92 | -0.71 | 1.74 |
| H18 | -0.70 | -2.72 | 1.73 |
| C19 | -0.90 | 0.98 | -1.30 |
| H20 | 0.08 | 0.97 | 0.70 |
| C21 | -0.25 | 1.99 | -1.21 |

Bonds of each atom but hydrogen, with their lengths:
P3: O5 1.59, O6 1.63, O9 1.55, O16 1.44
O5: P3 1.59, C12 1.44
O6: P3 1.63, P17 1.59
O7: H13 0.97, P17 1.56
O9: P3 1.55, H18 0.98
O10: P17 1.56, H20 0.97
C11: H4 1.08, H8 1.09, H15 1.08, C21 1.46
C12: H1 1.09, H2 1.10, O5 1.44, C19 1.46
O14: P17 1.46
O16: P3 1.44
P17: O6 1.59, O7 1.56, O10 1.56, O14 1.46
C19: C12 1.46, C21 1.20
C21: C11 1.46, C19 1.20

Double bonds: P3=O16, O14=P17
Triple bond: C19#C21

SMILES: CC#CCO[P@](=O)(O)OP(=O)(O)O

Atoms in the order of the SMILES: C11, C21, C19, C12, O5, P3, O16, O9, O6, P17, O14, O10, O7